Enthalpies of isomers, computed (isolated molecules, 298.15 K, ±0.018 eV)

C4H7F3O4S:

| isomer | ΔH relative to the lowest isomer listed (eV) |
| --- | --- |
| C[C@@H](OC(F)(F)F)OS(C)(=O)=O | 0.000 |
| CS(=O)(=O)COCOC(F)(F)F | 0.789 |

C13H17N6P:

| isomer | ΔH relative to the lowest isomer listed (eV) |
| --- | --- |
| Cc1cc(/C=N/c2nnn(P(C)C)n2)c2c(c1)CCN2 | 0.000 |
| Cc1cc(/C=N\c2nnn(P(C)C)n2)c2c(c1)CCN2 | 0.373 |